Conformers, computed (gas phase, atoms numbered as in the SMILES, hydrogens last, ±0.004 eV)

CCc1cc(CN)[nH]n1

conformer	shape	relative energy (eV)
1	C1-C2-C3-C4 68°; C4-C5-C6-N7 -151°; C5-C6-N7-H18 -170°	0.000
2	C1-C2-C3-C4 80°; C4-C5-C6-N7 152°; C5-C6-N7-H18 170°	0.001
3	C1-C2-C3-C4 73°; C4-C5-C6-N7 90°; C5-C6-N7-H18 -57°	0.083
4	C1-C2-C3-C4 79°; C4-C5-C6-N7 -91°; C5-C6-N7-H18 -60°	0.084
5	C1-C2-C3-C4 75°; C4-C5-C6-N7 -28°; C5-C6-N7-H18 177°	0.100

CCc1cc(CO)n[nH]1

conformer	shape	relative energy (eV)
1	C1-C2-C3-C4 4°; C4-C5-C6-O7 -175°; C5-C6-O7-H18 -6°; hydrogen bond O7-H···N8 2.07 Å	0.000
2	C1-C2-C3-C4 91°; C4-C5-C6-O7 180°; C5-C6-O7-H18 0°; hydrogen bond O7-H···N8 2.06 Å	0.008
3	C1-C2-C3-C4 129°; C4-C5-C6-O7 -178°; C5-C6-O7-H18 -1°; hydrogen bond O7-H···N8 2.06 Å	0.012
4	C1-C2-C3-C4 -100°; C4-C5-C6-O7 -66°; C5-C6-O7-H18 -57°	0.023
5	C1-C2-C3-C4 10°; C4-C5-C6-O7 0°; C5-C6-O7-H18 180°	0.090